**Calculated reaction enthalpies from bond strengths (isolated molecules, 298.15 K, bond dissociation enthalpies in kJ/mol, machine-learned potential, ±2 kJ/mol)**

CSCC(C)CN(C)C + chloromethane (CCl) → CC(C)CN(C)C + CSCCl: ΔH 0.2 kJ/mol
  broken: C-C in CSCC(C)CN(C)C 337.2, C-Cl in chloromethane (CCl) 349.7
  formed: C-C in CC(C)CN(C)C 368.7, C-Cl in CSCCl 318.0

C=CCC=CCC(C)C + hydrogen peroxide (OO) → C=CCC=CCO + 2-propanol (CC(C)O): ΔH -213.6 kJ/mol
  broken: C-C in C=CCC=CCC(C)C 307.8, O-O in hydrogen peroxide (OO) 209.5
  formed: C-O in C=CCC=CCO 332.0, C-O in 2-propanol (CC(C)O) 398.9

C#CCC(=O)NCC=O + chloromethane (CCl) → C#CCC(=O)N(C)CC=O + hydrogen chloride (Cl): ΔH 8.8 kJ/mol
  broken: N-H in C#CCC(=O)NCC=O 470.6, C-Cl in chloromethane (CCl) 349.7
  formed: N-C in C#CCC(=O)N(C)CC=O 380.4, H-Cl in hydrogen chloride (Cl) 431.1